## Bond strengths (calculated, isolated molecules, 298.15 K, ±2 kJ/mol)

### COc1ccc(CC(C)=O)[nH]1

| bond | radicals formed | bond dissociation enthalpy (kJ/mol) |
| --- | --- | --- |
| C-O | methyl radical, [CH3] + CC(=O)Cc1ccc([O])[nH]1 | 193 |
| C-C | [CH2]c1ccc(OC)[nH]1 + acetyl radical, C[C]=O | 287 |
| C-H | COc1ccc([CH]C(C)=O)[nH]1 + hydrogen atom, [H] | 299 |
| N-H | COC1=CC=C(CC(C)=O)[N]1 + hydrogen atom, [H] | 333 |
| C-C | COc1ccc(C[C]=O)[nH]1 + methyl radical, [CH3] | 356 |
| C-H | [CH2]C(=O)Cc1ccc(OC)[nH]1 + hydrogen atom, [H] | 402 |
| C-H | [CH2]Oc1ccc(CC(C)=O)[nH]1 + hydrogen atom, [H] | 411 |
| C-C | COc1cc[c][nH]1 + [CH2]C(C)=O | 445 |
| C-O | methoxy radical, C[O] + CC(=O)Cc1cc[c][nH]1 | 447 |
| C-H | COc1c[c]c(CC(C)=O)[nH]1 + hydrogen atom, [H] | 498 |
| C-H | COc1[c]cc(CC(C)=O)[nH]1 + hydrogen atom, [H] | 503 |

### CC(=O)NCN=CCO

| bond | radicals formed | bond dissociation enthalpy (kJ/mol) |
| --- | --- | --- |
| C-N | [CH2]NC(C)=O + [N]=CCO | 309 |
| C-H | CC(=O)NCN=C[CH]O + hydrogen atom, [H] | 332 |
| C-H | CC(=O)N[CH]N=CCO + hydrogen atom, [H] | 340 |
| C-O | [CH2]C=NCNC(C)=O + hydroxyl radical, [OH] | 358 |
| C-N | CC([NH])=O + [CH2]N=CCO | 362 |
| C-C | methyl radical, [CH3] + O=[C]NCN=CCO | 374 |
| C-C | [CH]=NCNC(C)=O + [CH2]O | 383 |
| C-N | acetyl radical, C[C]=O + [NH]CN=CCO | 402 |
| C-H | [CH2]C(=O)NCN=CCO + hydrogen atom, [H] | 412 |
| C-H | CC(=O)NCN=[C]CO + hydrogen atom, [H] | 422 |
| O-H | CC(=O)NCN=CC[O] + hydrogen atom, [H] | 455 |
| N-H | CC(=O)[N]CN=CCO + hydrogen atom, [H] | 457 |

### NCc1cccnn1

| bond | radicals formed | bond dissociation enthalpy (kJ/mol) |
| --- | --- | --- |
| C-N | amino radical, [NH2] + [CH2]c1cccnn1 | 317 |
| C-H | N[CH]c1cccnn1 + hydrogen atom, [H] | 321 |
| C-C | [CH2]N + [c]1cccnn1 | 393 |
| N-H | [NH]Cc1cccnn1 + hydrogen atom, [H] | 417 |
| C-H | NCc1cc[c]nn1 + hydrogen atom, [H] | 455 |
| C-H | NCc1[c]ccnn1 + hydrogen atom, [H] | 465 |
| C-H | NCc1c[c]cnn1 + hydrogen atom, [H] | 465 |